**Reaction enthalpies from bond strengths, calculated (gas phase, 298.15 K, bond dissociation enthalpies in kJ/mol, machine-learned potential, ±2 kJ/mol)**

CN(C)CNC(=O)CN(C)C + OO -> CN(C)CO + CN(C)CNC(=O)O; broken C-C in CN(C)CNC(=O)CN(C)C 340.0, O-O in OO 209.5; formed C-O in CN(C)CO 377.3, C-O in CN(C)CNC(=O)O 453.6; ΔH 549.5 - 830.9 = -281.4 kJ/mol

C=C(C)C1COC(=O)C1 + N -> C=C(C)N + O=C1CCCO1; broken C-C in C=C(C)C1COC(=O)C1 404.8, N-H in N 448.6; formed C-N in C=C(C)N 422.8, C-H in O=C1CCCO1 413.0; ΔH 853.4 - 835.8 = 17.6 kJ/mol